**Enthalpies of isomers (computed, isolated molecules, 298.15 K, machine-learned potential, ±1 kJ/mol)**

**C8H13N5OS2**

isomer: relative enthalpy (kJ/mol)
C1N[C@H]2O[C@@H](Sc3nnn[nH]3)CC[C@@H]2CS1: 0.0
C1N[C@H]2O[C@H](Sc3nnn[nH]3)CC[C@H]2CS1: 0.3
C1N[C@H]2O[C@H](Sc3nnn[nH]3)CC[C@@H]2CS1: 1.8
C1N[C@H]2O[C@@H](Sc3nnn[nH]3)CC[C@H]2CS1: 8.3

**C11H14O2**

COC[C@H]1O[C@@H]1c1ccc(C)cc1: 0.0
COC[C@H]1O[C@H]1c1ccc(C)cc1: 4.3

**C7H8N2**

N/C=C/c1ccncc1: 0.0
N/C=C\c1ccncc1: 0.4